Tautomeric equilibria, computed (gas phase, 298.15 K, from a machine-learned potential, ±0.3 kcal/mol):

tautomer A     tautomer B         ΔH (A to B) (kcal/mol)  ΔG (A to B) (kcal/mol)
Sc1ccnc(Cl)c1  S=c1cc[nH]c(Cl)c1  9.1                     9.4
Sc1ccnc(Cl)c1  S=C1C=CN=C(Cl)C1   22.5                    22.3
O=C(O)CC=S     OC(O)=CC=S         1.8                     3.6
O=C(O)CC=S     O=C(O)C=CS         -6.3                    -5.3